Conformers of CO/C(CCCO)=N/CCN, computed (gas phase, atoms numbered as in the SMILES, hydrogens last, from a machine-learned potential, ±0.1 kcal/mol)

conformer	shape	energy above the lowest (kcal/mol)
1	C1-O2-C3-C4 -179°; O2-C3-C4-C5 65°; C3-C4-C5-C6 54°; C4-C5-C6-O7 57°; C5-C6-O7-H21 -121°; hydrogen bond O7-H···N11 1.92 Å	0.00
2	C1-O2-C3-C4 -171°; O2-C3-C4-C5 103°; C3-C4-C5-C6 -51°; C4-C5-C6-O7 65°; C5-C6-O7-H21 41°; hydrogen bond O7-H···N11 1.97 Å	4.23
3	C1-O2-C3-C4 -175°; O2-C3-C4-C5 95°; C3-C4-C5-C6 -56°; C4-C5-C6-O7 77°; C5-C6-O7-H21 -160°; hydrogen bond N11-H···O7 2.26 Å	5.78
4	C1-O2-C3-C4 -177°; O2-C3-C4-C5 84°; C3-C4-C5-C6 176°; C4-C5-C6-O7 60°; C5-C6-O7-H21 -180°	6.73
5	C1-O2-C3-C4 -178°; O2-C3-C4-C5 91°; C3-C4-C5-C6 -76°; C4-C5-C6-O7 69°; C5-C6-O7-H21 -65°	6.95